Bond strengths, computed (gas phase, 298.15 K, some bonds left out, ±0.5 kcal/mol)

**CSc1cocc1C=O**

bond: radicals formed | bond dissociation enthalpy (kcal/mol)
- C-S: methyl radical ([CH3]) + O=Cc1cocc1[S] | 66.2
- C-S: C[S] + O=Cc1[c]coc1 | 93.7
- C-C: CSc1[c]coc1 + formyl radical ([CH]=O) | 106.1
- C-H: [CH2]Sc1cocc1C=O + hydrogen atom ([H]) | 96.0
- C-H: CSc1[c]occ1C=O + hydrogen atom ([H]) | 121.3
- C-H: CSc1co[c]c1C=O + hydrogen atom ([H]) | 118.8
- C-H: CSc1cocc1[C]=O + hydrogen atom ([H]) | 90.0

**CC(C)c1ccc(N(C)C)cc1**

- C-C: methyl radical ([CH3]) + C[CH]c1ccc(N(C)C)cc1 | 75.6
- C-C: isopropyl radical (C[CH]C) + CN(C)c1cc[c]cc1 | 101.4
- C-N: CC(C)c1cc[c]cc1 + C[N]C | 94.1
- C-N: C[N]c1ccc(C(C)C)cc1 + methyl radical ([CH3]) | 68.8
- C-H: [CH2]C(C)c1ccc(N(C)C)cc1 + hydrogen atom ([H]) | 101.4
- C-H: C[C](C)c1ccc(N(C)C)cc1 + hydrogen atom ([H]) | 86.3
- C-H: CC(C)c1[c]cc(N(C)C)cc1 + hydrogen atom ([H]) | 112.0
- C-H: CC(C)c1c[c]c(N(C)C)cc1 + hydrogen atom ([H]) | 110.9
- C-H: [CH2]N(C)c1ccc(C(C)C)cc1 + hydrogen atom ([H]) | 89.9

**CC(=O)NC1(NC(=O)NC2CCCSCS2)CCc2nc[nH]c21**

- C-C: methyl radical ([CH3]) + O=[C]NC1(NC(=O)NC2CCCSCS2)CCc2nc[nH]c21 | 90.3
- C-N: acetyl radical (C[C]=O) + [NH]C1(NC(=O)NC2CCCSCS2)CCc2nc[nH]c21 | 100.0
- C-N: CC([NH])=O + O=C(N[C]1CCc2nc[nH]c21)NC1CCCSCS1 | 85.9
- C-N: CC(=O)N[C]1CCc2nc[nH]c21 + [NH]C(=O)NC1CCCSCS1 | 80.1
- C-N: CC(=O)NC1([NH])CCc2nc[nH]c21 + O=[C]NC1CCCSCS1 | 96.8
- C-N: CC(=O)NC1(N[C]=O)CCc2nc[nH]c21 + [NH]C1CCCSCS1 | 96.6
- C-N: CC(=O)NC1(NC([NH])=O)CCc2nc[nH]c21 + [CH]1CCCSCS1 | 84.5
- C-H: [CH2]C(=O)NC1(NC(=O)NC2CCCSCS2)CCc2nc[nH]c21 + hydrogen atom ([H]) | 101.1
- N-H: CC(=O)[N]C1(NC(=O)NC2CCCSCS2)CCc2nc[nH]c21 + hydrogen atom ([H]) | 108.9
- N-H: CC(=O)NC1([N]C(=O)NC2CCCSCS2)CCc2nc[nH]c21 + hydrogen atom ([H]) | 104.7
- N-H: CC(=O)NC1(NC(=O)[N]C2CCCSCS2)CCc2nc[nH]c21 + hydrogen atom ([H]) | 100.6
- C-H: CC(=O)NC1(NC(=O)N[C]2CCCSCS2)CCc2nc[nH]c21 + hydrogen atom ([H]) | 88.0
- C-H: CC(=O)NC1(NC(=O)NC2[CH]CCSCS2)CCc2nc[nH]c21 + hydrogen atom ([H]) | 95.9
- C-H: CC(=O)NC1(NC(=O)NC2C[CH]CSCS2)CCc2nc[nH]c21 + hydrogen atom ([H]) | 97.1
- C-H: CC(=O)NC1(NC(=O)NC2CC[CH]SCS2)CCc2nc[nH]c21 + hydrogen atom ([H]) | 93.3
- C-H: CC(=O)NC1(NC(=O)NC2CCCS[CH]S2)CCc2nc[nH]c21 + hydrogen atom ([H]) | 84.8
- C-H: CC(=O)NC1(NC(=O)NC2CCCSCS2)[CH]Cc2nc[nH]c21 + hydrogen atom ([H]) | 101.2
- C-H: CC(=O)NC1(NC(=O)NC2CCCSCS2)C[CH]c2nc[nH]c21 + hydrogen atom ([H]) | 91.6
- C-H: CC(=O)NC1(NC(=O)NC2CCCSCS2)CCc2n[c][nH]c21 + hydrogen atom ([H]) | 116.4
- N-H: CC(=O)NC1(NC(=O)NC2CCCSCS2)CCC2=C1[N]C=N2 + hydrogen atom ([H]) | 98.1

**COC(C)(Br)OC**

- C-O: methoxy radical (C[O]) + CO[C](C)Br | 89.6
- C-C: CO[C](Br)OC + methyl radical ([CH3]) | 87.7
- C-Br: CO[C](C)OC + bromine atom ([Br]) | 71.5
- C-H: [CH2]OC(C)(Br)OC + hydrogen atom ([H]) | 98.2

**COCCO[SiH2]C(C)C**

- C-O: methyl radical ([CH3]) + CC(C)[SiH2]OCC[O] | 84.7
- C-O: methoxy radical (C[O]) + [CH2]CO[SiH2]C(C)C | 87.2
- C-C: [CH2]OC + [CH2]O[SiH2]C(C)C | 85.0
- C-O: [CH2]COC + CC(C)[SiH2][O] | 97.3
- O-Si: COCC[O] + CC(C)[SiH2] | 116.4
- C-Si: COCCO[SiH2] + isopropyl radical (C[CH]C) | 84.9
- C-C: C[CH][SiH2]OCCOC + methyl radical ([CH3]) | 84.8
- C-H: [CH2]OCCO[SiH2]C(C)C + hydrogen atom ([H]) | 96.7
- C-H: CO[CH]CO[SiH2]C(C)C + hydrogen atom ([H]) | 95.2
- C-H: COC[CH]O[SiH2]C(C)C + hydrogen atom ([H]) | 96.1
- Si-H: COCCO[SiH]C(C)C + hydrogen atom ([H]) | 93.5
- C-H: COCCO[SiH2][C](C)C + hydrogen atom ([H]) | 93.6
- C-H: [CH2]C(C)[SiH2]OCCOC + hydrogen atom ([H]) | 98.9

**C=C(C)c1cc(-c2ccc(N)cc2)on1**

- C-C: C=[C]c1cc(-c2ccc(N)cc2)on1 + methyl radical ([CH3]) | 99.6
- C-C: C=[C]C + Nc1ccc(-c2c[c]no2)cc1 | 119.6
- C-C: C=C(C)c1c[c]on1 + Nc1cc[c]cc1 | 128.2
- C-N: C=C(C)c1cc(-c2cc[c]cc2)on1 + amino radical ([NH2]) | 105.2
- C-H: [CH]=C(C)c1cc(-c2ccc(N)cc2)on1 + hydrogen atom ([H]) | 112.2
- C-H: [CH2]C(=C)c1cc(-c2ccc(N)cc2)on1 + hydrogen atom ([H]) | 89.9
- C-H: C=C(C)c1[c]c(-c2ccc(N)cc2)on1 + hydrogen atom ([H]) | 120.4
- C-H: C=C(C)c1cc(-c2[c]cc(N)cc2)on1 + hydrogen atom ([H]) | 112.7
- C-H: C=C(C)c1cc(-c2c[c]c(N)cc2)on1 + hydrogen atom ([H]) | 113.5
- N-H: C=C(C)c1cc(-c2ccc([NH])cc2)on1 + hydrogen atom ([H]) | 90.1

**CCN(NC(F)(F)F)C1(CC)CC1(C#N)CC**

- C-C: methyl radical ([CH3]) + [CH2]N(NC(F)(F)F)C1(CC)CC1(C#N)CC | 83.0
- C-N: ethyl radical ([CH2]C) + CCC1(C#N)CC1(CC)[N]NC(F)(F)F | 66.8
- N-N: CC[N]C1(CC)CC1(C#N)CC + [NH]C(F)(F)F | 63.3
- C-N: CCN([NH])C1(CC)CC1(C#N)CC + F[C](F)F | 78.5
- C-F: CCN(N[C](F)F)C1(CC)CC1(C#N)CC + fluorine atom ([F]) | 124.5
- C-N: CC[N]NC(F)(F)F + CC[C]1CC1(C#N)CC | 73.9
- C-C: CCN(NC(F)(F)F)[C]1CC1(C#N)CC + ethyl radical ([CH2]C) | 88.9
- C-C: [CH2]C1(N(CC)NC(F)(F)F)CC1(C#N)CC + methyl radical ([CH3]) | 87.5
- C-C: CC[C]1CC1(CC)N(CC)NC(F)(F)F + [C]#N | 128.0
- C-C: CCN(NC(F)(F)F)C1(CC)C[C]1C#N + ethyl radical ([CH2]C) | 92.1
- C-C: [CH2]C1(C#N)CC1(CC)N(CC)NC(F)(F)F + methyl radical ([CH3]) | 87.1
- C-H: [CH2]CN(NC(F)(F)F)C1(CC)CC1(C#N)CC + hydrogen atom ([H]) | 102.7
- C-H: C[CH]N(NC(F)(F)F)C1(CC)CC1(C#N)CC + hydrogen atom ([H]) | 91.9
- N-H: CCN([N]C(F)(F)F)C1(CC)CC1(C#N)CC + hydrogen atom ([H]) | 83.1
- C-H: C[CH]C1(N(CC)NC(F)(F)F)CC1(C#N)CC + hydrogen atom ([H]) | 97.1
- C-H: [CH2]CC1(N(CC)NC(F)(F)F)CC1(C#N)CC + hydrogen atom ([H]) | 101.0
- C-H: CCN(NC(F)(F)F)C1(CC)[CH]C1(C#N)CC + hydrogen atom ([H]) | 110.2
- C-H: C[CH]C1(C#N)CC1(CC)N(CC)NC(F)(F)F + hydrogen atom ([H]) | 96.6
- C-H: [CH2]CC1(C#N)CC1(CC)N(CC)NC(F)(F)F + hydrogen atom ([H]) | 102.1

**CC(C)c1ccc(CN)cc1**

- C-C: methyl radical ([CH3]) + C[CH]c1ccc(CN)cc1 | 76.4
- C-C: isopropyl radical (C[CH]C) + NCc1cc[c]cc1 | 100.8
- C-C: CC(C)c1cc[c]cc1 + [CH2]N | 95.3
- C-N: [CH2]c1ccc(C(C)C)cc1 + amino radical ([NH2]) | 72.9
- C-H: [CH2]C(C)c1ccc(CN)cc1 + hydrogen atom ([H]) | 101.5
- C-H: C[C](C)c1ccc(CN)cc1 + hydrogen atom ([H]) | 86.7
- C-H: CC(C)c1[c]cc(CN)cc1 + hydrogen atom ([H]) | 111.8
- C-H: CC(C)c1c[c]c(CN)cc1 + hydrogen atom ([H]) | 112.2
- C-H: CC(C)c1ccc([CH]N)cc1 + hydrogen atom ([H]) | 80.4
- N-H: CC(C)c1ccc(C[NH])cc1 + hydrogen atom ([H]) | 100.0